# Computed effects of one substituent (isolated molecules, 298.15 K, from a machine-learned potential, ±0.02 eV)

## Bond dissociation enthalpy

substituent: molecule | product | bond dissociation enthalpy (eV)
- diazomethyl: [N-]=[N+]=CCCO | [N-]=[N+]=C[CH]CO + [H] | 3.257
- 2-furyl: OCCc1ccco1 (2-(2-hydroxyethyl)furan) | OC[CH]c1ccco1 + [H] | 3.755
- 4-nitrophenyl: O=[N+]([O-])c1ccc(CCO)cc1 | O=[N+]([O-])c1ccc([CH]CO)cc1 + [H] | 3.865
- 4-aminophenyl: Nc1ccc(CCO)cc1 | Nc1ccc([CH]CO)cc1 + [H] | 3.868
- 4-methylphenyl: Cc1ccc(CCO)cc1 | Cc1ccc([CH]CO)cc1 + [H] | 3.892
- 4-(trifluoromethyl)phenyl: OCCc1ccc(C(F)(F)F)cc1 | OC[CH]c1ccc(C(F)(F)F)cc1 + [H] | 3.895
- phenyl: OCCc1ccccc1 ((2-hydroxyethyl)benzene) | OC[CH]c1ccccc1 + [H] | 3.917
- 4-pyridyl: OCCc1ccncc1 | OC[CH]c1ccncc1 + [H] | 3.932
- ethynyl: C#CCCO ((2-hydroxyethyl)acetylene) | C#C[CH]CO + [H] | 3.934
- acetyl: CC(=O)CCO | CC(=O)[CH]CO + [H] | 4.077
- mercapto: OCCS | OC[CH]S + [H] | 4.092
- methoxy: COCCO | CO[CH]CO + [H] | 4.160
- carboxy: O=C(O)CCO | O=C(O)[CH]CO + [H] | 4.176
- phenoxy: OCCOc1ccccc1 | OC[CH]Oc1ccccc1 + [H] | 4.211
- silyl: OCC[SiH3] | OC[CH][SiH3] + [H] | 4.219
- trimethylsilyl: C[Si](C)(C)CCO | C[Si](C)(C)[CH]CO + [H] | 4.255
- methyl: CCCO (1-propanol) | C[CH]CO + [H] | 4.292
- methylsulfinyl: CS(=O)CCO | CS(=O)[CH]CO + [H] | 4.295
- chloro: OCCCl | OC[CH]Cl + [H] | 4.299
- ethyl: CCCCO (1-butanol) | CC[CH]CO + [H] | 4.312
- dimethoxyphosphoryloxy: COP(=O)(OC)OCCO | COP(=O)(OC)O[CH]CO + [H] | 4.330
- bromo: OCCBr | OC[CH]Br + [H] | 4.352
- trifluoromethoxy: OCCOC(F)(F)F | OC[CH]OC(F)(F)F + [H] | 4.375
- hydroxymethyl: OCCCO | OC[CH]CO + [H] | 4.378
- aminomethyl: NCCCO | NC[CH]CO + [H] | 4.378
- methoxymethyl: COCCCO | COC[CH]CO + [H] | 4.384
- H: CCO (ethanol) | [CH2]CO + [H] | 4.418

## Deprotonation enthalpy

substituent: molecule | product | deprotonation enthalpy (eV)
- carboxy: O=C(NC(C(=O)O)C1CC1)c1ccccc1 | O=C([N-]C(C(=O)O)C1CC1)c1ccccc1 | 14.452
- methylsulfonyl: CS(=O)(=O)C(NC(=O)c1ccccc1)C1CC1 | CS(=O)(=O)C([N-]C(=O)c1ccccc1)C1CC1 | 14.537
- nitro: O=C(NC(C1CC1)[N+](=O)[O-])c1ccccc1 | O=C([N-]C(C1CC1)[N+](=O)[O-])c1ccccc1 | 14.606
- cyano: N#CC(NC(=O)c1ccccc1)C1CC1 | N#CC([N-]C(=O)c1ccccc1)C1CC1 | 14.648
- chloro: O=C(NC(Cl)C1CC1)c1ccccc1 | O=C([N-]C(Cl)C1CC1)c1ccccc1 | 14.732
- carbamoyl: NC(=O)C(NC(=O)c1ccccc1)C1CC1 | NC(=O)C([N-]C(=O)c1ccccc1)C1CC1 | 14.755
- acetamido: CC(=O)NC(NC(=O)c1ccccc1)C1CC1 | CC(=O)NC([N-]C(=O)c1ccccc1)C1CC1 | 14.805
- trifluoromethyl: O=C(NC(C1CC1)C(F)(F)F)c1ccccc1 | O=C([N-]C(C1CC1)C(F)(F)F)c1ccccc1 | 14.820
- mercapto: O=C(NC(S)C1CC1)c1ccccc1 | O=C([N-]C(S)C1CC1)c1ccccc1 | 14.843
- hydroxymethyl: O=C(NC(CO)C1CC1)c1ccccc1 | O=C([N-]C(CO)C1CC1)c1ccccc1 | 14.899
- acetyl: CC(=O)C(NC(=O)c1ccccc1)C1CC1 | CC(=O)C([N-]C(=O)c1ccccc1)C1CC1 | 14.934
- fluoro: O=C(NC(F)C1CC1)c1ccccc1 | O=C([N-]C(F)C1CC1)c1ccccc1 | 14.935
- hydroxy: O=C(NC(O)C1CC1)c1ccccc1 | O=C([N-]C(O)C1CC1)c1ccccc1 | 14.952
- acetoxy: CC(=O)OC(NC(=O)c1ccccc1)C1CC1 | CC(=O)OC([N-]C(=O)c1ccccc1)C1CC1 | 14.964
- formyl: O=CC(NC(=O)c1ccccc1)C1CC1 | O=CC([N-]C(=O)c1ccccc1)C1CC1 | 14.970
- methylthio: CSC(NC(=O)c1ccccc1)C1CC1 | CSC([N-]C(=O)c1ccccc1)C1CC1 | 14.983
- ethynyl: C#CC(NC(=O)c1ccccc1)C1CC1 | C#CC([N-]C(=O)c1ccccc1)C1CC1 | 15.039
- dimethylamino: CN(C)C(NC(=O)c1ccccc1)C1CC1 | CN(C)C([N-]C(=O)c1ccccc1)C1CC1 | 15.065
- aminomethyl: NCC(NC(=O)c1ccccc1)C1CC1 | NCC([N-]C(=O)c1ccccc1)C1CC1 | 15.084
- vinyl: C=CC(NC(=O)c1ccccc1)C1CC1 | C=CC([N-]C(=O)c1ccccc1)C1CC1 | 15.116
- amino: NC(NC(=O)c1ccccc1)C1CC1 | NC([N-]C(=O)c1ccccc1)C1CC1 | 15.131
- cyclopropyl: O=C(NC(C1CC1)C1CC1)c1ccccc1 | O=C([N-]C(C1CC1)C1CC1)c1ccccc1 | 15.136
- tert-butyl: CC(C)(C)C(NC(=O)c1ccccc1)C1CC1 | CC(C)(C)C([N-]C(=O)c1ccccc1)C1CC1 | 15.146
- methoxy: COC(NC(=O)c1ccccc1)C1CC1 | COC([N-]C(=O)c1ccccc1)C1CC1 | 15.148
- methoxycarbonyl: COC(=O)C(NC(=O)c1ccccc1)C1CC1 | COC(=O)C([N-]C(=O)c1ccccc1)C1CC1 | 15.157
- isopropyl: CC(C)C(NC(=O)c1ccccc1)C1CC1 | CC(C)C([N-]C(=O)c1ccccc1)C1CC1 | 15.168
- ethyl: CCC(NC(=O)c1ccccc1)C1CC1 | CCC([N-]C(=O)c1ccccc1)C1CC1 | 15.191
- methyl: CC(NC(=O)c1ccccc1)C1CC1 | CC([N-]C(=O)c1ccccc1)C1CC1 | 15.194
- H: O=C(NCC1CC1)c1ccccc1 | O=C([N-]CC1CC1)c1ccccc1 | 15.228